Conformers, calculated (isolated molecules, atoms numbered as in the SMILES, hydrogens last, ±0.4 kJ/mol):

COC(=O)c1ncccc1O[C@]12C[C@H](NO)CC[C@H]1CCS2

{"conformer": "1", "shape": "C1-O2-C3-O4 -2°; O2-C3-C5-N6 -54°; C9-C10-O11-C12 -65°; C10-O11-C12-C13 -40°; C13-C14-N15-O16 -73°; O11 on C12 equatorial; S22 on C12 axial; N15 on C14 equatorial; C20 on C19 equatorial", "energy_above_the_lowest_kj_per_mol": 0.00}
{"conformer": "2", "shape": "C1-O2-C3-O4 -2°; O2-C3-C5-N6 -44°; C9-C10-O11-C12 -20°; C10-O11-C12-C13 -58°; C13-C14-N15-O16 52°; O11 on C12 axial; S22 on C12 equatorial; N15 on C14 axial; C20 on C19 axial; hydrogen bond N15-H···O4 2.10 Å", "energy_above_the_lowest_kj_per_mol": 0.35}
{"conformer": "3", "shape": "C1-O2-C3-O4 -2°; O2-C3-C5-N6 -44°; C9-C10-O11-C12 -68°; C10-O11-C12-C13 -37°; C13-C14-N15-O16 -53°; O11 on C12 equatorial; S22 on C12 axial; N15 on C14 equatorial; C20 on C19 equatorial", "energy_above_the_lowest_kj_per_mol": 1.05}
{"conformer": "4", "shape": "C1-O2-C3-O4 1°; O2-C3-C5-N6 48°; C9-C10-O11-C12 -84°; C10-O11-C12-C13 -51°; C13-C14-N15-O16 72°; O11 on C12 equatorial; S22 on C12 axial; N15 on C14 equatorial; C20 on C19 equatorial", "energy_above_the_lowest_kj_per_mol": 3.06}
{"conformer": "5", "shape": "C1-O2-C3-O4 1°; O2-C3-C5-N6 64°; C9-C10-O11-C12 72°; C10-O11-C12-C13 -179°; C13-C14-N15-O16 -53°; O11 on C12 equatorial; S22 on C12 axial; N15 on C14 equatorial; C20 on C19 equatorial", "energy_above_the_lowest_kj_per_mol": 9.32}

COC(=O)c1ncccc1O[C@]12C[C@@H](NO)CC[C@H]1CCS2

{"conformer": "1", "shape": "C1-O2-C3-O4 -2°; O2-C3-C5-N6 -53°; C9-C10-O11-C12 -34°; C10-O11-C12-C13 -51°; C13-C14-N15-O16 71°; O11 on C12 axial; S22 on C12 equatorial; N15 on C14 equatorial; C20 on C19 axial", "energy_above_the_lowest_kj_per_mol": 0.00}
{"conformer": "2", "shape": "C1-O2-C3-O4 -2°; O2-C3-C5-N6 -53°; C9-C10-O11-C12 -33°; C10-O11-C12-C13 -52°; C13-C14-N15-O16 52°; O11 on C12 axial; S22 on C12 equatorial; N15 on C14 equatorial; C20 on C19 axial", "energy_above_the_lowest_kj_per_mol": 0.67}
{"conformer": "3", "shape": "C1-O2-C3-O4 2°; O2-C3-C5-N6 61°; C9-C10-O11-C12 42°; C10-O11-C12-C13 166°; C13-C14-N15-O16 71°; O11 on C12 axial; S22 on C12 equatorial; N15 on C14 equatorial; C20 on C19 axial", "energy_above_the_lowest_kj_per_mol": 3.23}
{"conformer": "4", "shape": "C1-O2-C3-O4 -2°; O2-C3-C5-N6 32°; C9-C10-O11-C12 -96°; C10-O11-C12-C13 -169°; C13-C14-N15-O16 -167°; O11 on C12 axial; S22 on C12 equatorial; N15 on C14 equatorial; C20 on C19 axial", "energy_above_the_lowest_kj_per_mol": 8.07}

COC(=O)c1ncccc1O[C@]12C[C@@H](NO)CC[C@@H]1CCS2

{"conformer": "1", "shape": "C1-O2-C3-O4 -3°; O2-C3-C5-N6 -53°; C9-C10-O11-C12 -26°; C10-O11-C12-C13 -54°; C13-C14-N15-O16 -73°; O11 on C12 axial; S22 on C12 equatorial; N15 on C14 equatorial; C20 on C19 equatorial", "energy_above_the_lowest_kj_per_mol": 0.00}
{"conformer": "2", "shape": "C1-O2-C3-O4 -2°; O2-C3-C5-N6 -54°; C9-C10-O11-C12 -26°; C10-O11-C12-C13 -54°; C13-C14-N15-O16 -180°; O11 on C12 axial; S22 on C12 equatorial; N15 on C14 equatorial; C20 on C19 equatorial", "energy_above_the_lowest_kj_per_mol": 2.97}
{"conformer": "3", "shape": "C1-O2-C3-O4 2°; O2-C3-C5-N6 51°; C9-C10-O11-C12 5°; C10-O11-C12-C13 -73°; C13-C14-N15-O16 53°; O11 on C12 axial; S22 on C12 equatorial; N15 on C14 equatorial; C20 on C19 equatorial", "energy_above_the_lowest_kj_per_mol": 5.69}
{"conformer": "4", "shape": "C1-O2-C3-O4 1°; O2-C3-C5-N6 54°; C9-C10-O11-C12 -28°; C10-O11-C12-C13 -54°; C13-C14-N15-O16 -167°; O11 on C12 axial; S22 on C12 equatorial; N15 on C14 equatorial; C20 on C19 equatorial", "energy_above_the_lowest_kj_per_mol": 5.80}

COC(=O)c1ncn(C#Cc2occc2F)n1

{"conformer": "1", "shape": "C1-O2-C3-O4 0°; O2-C3-C5-N6 -179°", "energy_above_the_lowest_kj_per_mol": 0.00}
{"conformer": "2", "shape": "C1-O2-C3-O4 0°; O2-C3-C5-N6 1°", "energy_above_the_lowest_kj_per_mol": 0.85}
{"conformer": "3", "shape": "C1-O2-C3-O4 0°; O2-C3-C5-N6 -180°", "energy_above_the_lowest_kj_per_mol": 5.62}
{"conformer": "4", "shape": "C1-O2-C3-O4 0°; O2-C3-C5-N6 0°", "energy_above_the_lowest_kj_per_mol": 6.51}